# Enthalpies of isomers of C14H29N2OP, calculated (gas phase, 298.15 K, ±1.2 kJ/mol)

isomer: enthalpy above the lowest of these (kJ/mol)
- C[C@H]1C[C@@H](OC[C@@H]2CCCNCN2)C[C@H]1P(C)C: 2.9
- C[C@H]1C[C@H](OC[C@H]2CCCNCN2)C[C@H]1P(C)C: 2.8
- C[C@H]1C[C@H](OC[C@@H]2CCCNCN2)C[C@H]1P(C)C: 2.2
- C[C@H]1C[C@@H](OC[C@H]2CCCNCN2)C[C@H]1P(C)C: 0.0